**Calculated conformers (isolated molecules, atoms numbered as in the SMILES, hydrogens last, from a machine-learned potential, ±0.4 kJ/mol)**

CSc1cn[nH]c1[C@H](F)O[C@@]1(CCO)CO[C@H](Cl)C1:

| conformer | shape | energy above the lowest (kJ/mol) |
| --- | --- | --- |
| 1 | C1-S2-C3-C4 89°; N6-C7-C8-F9 14°; C7-C8-O10-C11 -154°; C8-O10-C11-C12 -168°; O10-C11-C12-C13 -55°; hydrogen bond O14-H···O10 2.00 Å | 0.0 |
| 2 | C1-S2-C3-C4 75°; N6-C7-C8-F9 68°; C7-C8-O10-C11 -152°; C8-O10-C11-C12 73°; O10-C11-C12-C13 58°; hydrogen bond O14-H···O10 2.20 Å | 6.0 |
| 3 | C1-S2-C3-C4 15°; N6-C7-C8-F9 146°; C7-C8-O10-C11 -143°; C8-O10-C11-C12 80°; O10-C11-C12-C13 73°; hydrogen bond N6-H···O14 1.93 Å | 15.2 |
| 4 | C1-S2-C3-C4 -95°; N6-C7-C8-F9 -103°; C7-C8-O10-C11 -159°; C8-O10-C11-C12 -169°; O10-C11-C12-C13 58° | 19.7 |
| 5 | C1-S2-C3-C4 -103°; N6-C7-C8-F9 156°; C7-C8-O10-C11 -160°; C8-O10-C11-C12 135°; O10-C11-C12-C13 -78°; hydrogen bond N6-H···O14 2.15 Å | 20.9 |

CSc1cn[nH]c1[C@H](F)O[C@@]1(CCO)CO[C@@H](Cl)C1:

| conformer | shape | energy above the lowest (kJ/mol) |
| --- | --- | --- |
| 1 | C1-S2-C3-C4 -105°; N6-C7-C8-F9 70°; C7-C8-O10-C11 -145°; C8-O10-C11-C12 92°; O10-C11-C12-C13 -52° | 0.0 |
| 2 | C1-S2-C3-C4 -97°; N6-C7-C8-F9 121°; C7-C8-O10-C11 -148°; C8-O10-C11-C12 -57°; O10-C11-C12-C13 -60° | 0.1 |
| 3 | C1-S2-C3-C4 76°; N6-C7-C8-F9 89°; C7-C8-O10-C11 -166°; C8-O10-C11-C12 -125°; O10-C11-C12-C13 67° | 4.0 |
| 4 | C1-S2-C3-C4 83°; N6-C7-C8-F9 38°; C7-C8-O10-C11 -149°; C8-O10-C11-C12 -57°; O10-C11-C12-C13 -62° | 5.2 |
| 5 | C1-S2-C3-C4 -91°; N6-C7-C8-F9 21°; C7-C8-O10-C11 -156°; C8-O10-C11-C12 -173°; O10-C11-C12-C13 59°; hydrogen bond O14-H···O10 2.04 Å | 7.9 |

O=Cc1cc(F)co1:

| conformer | shape | energy above the lowest (kJ/mol) |
| --- | --- | --- |
| 1 | O1-C2-C3-C4 0° | 0.0 |
| 2 | O1-C2-C3-C4 -179° | 3.6 |

c1cnc(Oc2cnnc3cnoc23)cn1:

| conformer | shape | energy above the lowest (kJ/mol) |
| --- | --- | --- |
| 1 | N3-C4-O5-C6 -19°; C4-O5-C6-C7 135° | 0.0 |
| 2 | N3-C4-O5-C6 12°; C4-O5-C6-C7 52° | 6.3 |